Conformers, calculated (isolated molecules, atoms numbered as in the SMILES, hydrogens last, ±0.004 eV)

CONCC(=O)O

conformer	shape	energy above the lowest (eV)
1	C1-O2-N3-C4 127°; O2-N3-C4-C5 65°; N3-C4-C5-O6 28°; C4-C5-O7-H14 -177°	0.000
2	C1-O2-N3-C4 116°; O2-N3-C4-C5 55°; N3-C4-C5-O6 -140°; C4-C5-O7-H14 180°	0.030
3	C1-O2-N3-C4 -132°; O2-N3-C4-C5 76°; N3-C4-C5-O6 5°; C4-C5-O7-H14 -179°	0.043
4	C1-O2-N3-C4 -144°; O2-N3-C4-C5 83°; N3-C4-C5-O6 -161°; C4-C5-O7-H14 -3°	0.045
5	C1-O2-N3-C4 -128°; O2-N3-C4-C5 -158°; N3-C4-C5-O6 24°; C4-C5-O7-H14 -177°	0.045

14
CONCC(=O)O conformer 1, 0.000 eV
C 1.6229 -1.7718 0.0310
O 1.0559 -0.5006 0.2866
N 0.3971 -0.0619 -0.9113
C -0.9501 0.2855 -0.5181
C -1.0054 1.4724 0.4196
O -0.1879 2.3522 0.4488
O -2.1076 1.4581 1.1898
H 0.8545 -2.4972 -0.2395
H 2.1054 -2.0719 0.9579
H 2.3613 -1.7161 -0.7689
H 0.8809 0.8058 -1.1304
H -1.5096 0.5544 -1.4167
H -1.4319 -0.5764 -0.0651
H -2.0855 2.2675 1.7163

14
CONCC(=O)O conformer 2, 0.030 eV
C -1.6153 -0.4438 -1.5542
O -1.0849 0.0642 -0.3435
N -0.2227 -0.9358 0.2159
C 1.1129 -0.3726 0.2132
C 1.2469 0.9602 0.9180
O 1.9198 1.8794 0.5391
O 0.5465 0.9840 2.0704
H -2.2353 0.3504 -1.9621
H -0.8186 -0.6862 -2.2589
H -2.2182 -1.3326 -1.3711
H -0.5421 -0.9968 1.1772
H 1.7735 -1.0861 0.7099
H 1.4527 -0.2420 -0.8102
H 0.6849 1.8575 2.4564

14
CONCC(=O)O conformer 3, 0.043 eV
C 1.4391 1.4506 -0.8323
O 1.3479 0.0740 -0.4960
N 0.1299 -0.4408 -1.0433
C -0.5150 -1.1730 0.0223
C -1.1625 -0.2420 1.0173
O -1.2474 0.9508 0.9372
O -1.6652 -0.9497 2.0515
H 1.5052 1.5818 -1.9129
H 2.3557 1.8029 -0.3652
H 0.5797 1.9931 -0.4449
H 0.4417 -1.1163 -1.7339
H -1.3001 -1.7941 -0.4125
H 0.1681 -1.8291 0.5691
H -2.0771 -0.3083 2.6435

14
CONCC(=O)O conformer 4, 0.045 eV
C 0.4274 1.8573 -0.8737
O -0.6257 0.9938 -0.4812
N -0.2696 0.3601 0.7526
C -0.8127 -0.9861 0.6798
C 0.1241 -1.9102 -0.0818
O -0.2293 -2.9530 -0.5512
O 1.3927 -1.4807 -0.1429
H 0.6016 2.6315 -0.1253
H 1.3480 1.2990 -1.0459
H 0.0980 2.3151 -1.8018
H -0.7732 0.8808 1.4640
H -0.8930 -1.3705 1.6979
H -1.7950 -1.0219 0.2109
H 1.4066 -0.6152 0.2986

CSNCC(=O)O

conformer	shape	energy above the lowest (eV)
1	C1-S2-N3-C4 64°; S2-N3-C4-C5 -91°; N3-C4-C5-O6 -12°; C4-C5-O7-H14 177°	0.000
2	C1-S2-N3-C4 112°; S2-N3-C4-C5 68°; N3-C4-C5-O6 12°; C4-C5-O7-H14 -178°	0.008
3	C1-S2-N3-C4 -67°; S2-N3-C4-C5 167°; N3-C4-C5-O6 -17°; C4-C5-O7-H14 177°	0.036
4	C1-S2-N3-C4 110°; S2-N3-C4-C5 162°; N3-C4-C5-O6 -17°; C4-C5-O7-H14 177°	0.046
5	C1-S2-N3-C4 -116°; S2-N3-C4-C5 76°; N3-C4-C5-O6 8°; C4-C5-O7-H14 -179°	0.065

14
CSNCC(=O)O conformer 1, 0.000 eV
C -1.9934 -0.3480 0.4710
S -0.9961 -1.8524 0.4101
N 0.3746 -1.4569 -0.4891
C 1.2726 -0.4657 0.0532
C 0.9545 0.9490 -0.3755
O 0.1927 1.2527 -1.2548
O 1.6720 1.8478 0.3227
H -2.9180 -0.6364 0.9704
H -2.2167 0.0136 -0.5291
H -1.5141 0.4368 1.0525
H 0.1498 -1.2673 -1.4564
H 1.2687 -0.5266 1.1400
H 2.2967 -0.6631 -0.2752
H 1.4565 2.7164 -0.0398

14
CSNCC(=O)O conformer 2, 0.008 eV
C -0.3517 -1.6727 -2.0985
S -0.9638 -1.1283 -0.5004
N 0.5258 -0.7236 0.2374
C 0.7032 0.6900 0.4817
C -0.2205 1.2505 1.5417
O -0.8897 0.5927 2.2916
O -0.1794 2.5957 1.5689
H -1.2276 -1.9432 -2.6873
H 0.1838 -0.8710 -2.6007
H 0.2914 -2.5406 -1.9844
H 0.6116 -1.2475 1.0981
H 0.5536 1.2430 -0.4435
H 1.7277 0.8797 0.8110
H -0.7645 2.8754 2.2843

14
CSNCC(=O)O conformer 3, 0.036 eV
C -1.6129 1.7669 0.7863
S -0.0461 1.4604 1.6289
N 0.8539 0.5673 0.5270
C 0.3931 -0.7688 0.2228
C 1.1129 -1.2871 -0.9925
O 1.7130 -0.6065 -1.7813
O 0.9715 -2.6176 -1.1202
H -2.2172 2.3512 1.4790
H -1.4586 2.3431 -0.1235
H -2.1422 0.8428 0.5627
H 1.1160 1.0756 -0.3067
H -0.6781 -0.8277 -0.0088
H 0.5745 -1.4346 1.0649
H 1.4204 -2.8650 -1.9386

14
CSNCC(=O)O conformer 4, 0.046 eV
C -2.7105 -0.2725 0.6759
S -1.5071 -1.3089 -0.1628
N -0.3411 -0.1442 -0.5676
C 0.9115 -0.2297 0.1571
C 1.9750 0.5331 -0.5858
O 1.9037 0.8711 -1.7375
O 3.0505 0.7641 0.1868
H -3.5167 -0.9332 0.9930
H -3.1022 0.4794 -0.0030
H -2.2708 0.2005 1.5503
H -0.1797 -0.1013 -1.5644
H 0.8068 0.1856 1.1585
H 1.2821 -1.2549 0.2724
H 3.6985 1.2109 -0.3727

Cc1ccc(NCC(=O)O)cc1

conformer	shape	energy above the lowest (eV)
1	C4-C5-N6-C7 -161°; C5-N6-C7-C8 161°; N6-C7-C8-O9 -11°; C7-C8-O10-H21 178°	0.000
2	C4-C5-N6-C7 -156°; C5-N6-C7-C8 -90°; N6-C7-C8-O9 165°; C7-C8-O10-H21 4°	0.038
3	C4-C5-N6-C7 -20°; C5-N6-C7-C8 -58°; N6-C7-C8-O9 146°; C7-C8-O10-H21 -180°	0.056
4	C4-C5-N6-C7 -164°; C5-N6-C7-C8 170°; N6-C7-C8-O9 156°; C7-C8-O10-H21 -178°	0.095
5	C4-C5-N6-C7 -161°; C5-N6-C7-C8 -86°; N6-C7-C8-O9 -4°; C7-C8-O10-H21 179°	0.121

NNCC(=O)O

conformer	shape	energy above the lowest (eV)
1	H7-N1-N2-C3 -156°; N1-N2-C3-C4 -64°; N2-C3-C4-O5 -10°; C3-C4-O6-H12 179°	0.000
2	H7-N1-N2-C3 -79°; N1-N2-C3-C4 -61°; N2-C3-C4-O5 -8°; C3-C4-O6-H12 179°	0.060
3	H7-N1-N2-C3 78°; N1-N2-C3-C4 70°; N2-C3-C4-O5 145°; C3-C4-O6-H12 0°	0.116
4	H7-N1-N2-C3 35°; N1-N2-C3-C4 73°; N2-C3-C4-O5 -8°; C3-C4-O6-H12 179°	0.123
5	H7-N1-N2-C3 -152°; N1-N2-C3-C4 -164°; N2-C3-C4-O5 21°; C3-C4-O6-H12 -177°	0.133

12
NNCC(=O)O conformer 1, 0.000 eV
N 0.5027 -1.7420 -0.1629
N -0.7347 -1.1168 0.1899
C -0.7821 0.1970 -0.3985
C 0.2835 1.1331 0.1278
O 0.9972 0.9024 1.0702
O 0.3371 2.2813 -0.5690
H 0.3626 -2.7397 -0.1074
H 1.2321 -1.4781 0.4907
H -0.8027 -1.0233 1.1974
H -1.7532 0.6535 -0.1988
H -0.6698 0.1123 -1.4772
H 1.0273 2.8203 -0.1623

12
NNCC(=O)O conformer 2, 0.060 eV
N -0.4206 -1.3385 1.3680
N 0.7976 -0.8620 0.8095
C 0.7027 0.4230 0.1618
C -0.2591 0.4831 -1.0069
O -0.8221 -0.4619 -1.4942
O -0.4106 1.7420 -1.4581
H -0.5624 -0.8660 2.2492
H -1.2071 -1.1483 0.7553
H 1.1028 -1.5632 0.1498
H 0.4073 1.1815 0.8872
H 1.6865 0.7142 -0.2119
H -1.0149 1.6962 -2.2098

12
NNCC(=O)O conformer 3, 0.116 eV
N 0.2992 1.4870 -0.2002
N 0.9926 0.3007 0.2031
C 0.0368 -0.7225 0.6111
C -0.7666 -1.3007 -0.5454
O -1.0951 -2.4548 -0.5717
O -1.1236 -0.4362 -1.4985
H -0.0187 2.0305 0.5972
H 0.9406 2.0518 -0.7386
H 1.6052 0.4992 0.9844
H 0.5897 -1.5448 1.0556
H -0.6844 -0.3562 1.3549
H -0.7757 0.4459 -1.2519

12
NNCC(=O)O conformer 4, 0.123 eV
N 0.8001 1.7566 0.4221
N 0.6333 0.9513 -0.7388
C 0.4055 -0.4465 -0.4650
C -0.9778 -0.6825 0.0896
O -1.7676 0.1609 0.4147
O -1.2230 -2.0037 0.2066
H 1.2884 1.2375 1.1491
H -0.1290 1.9528 0.7690
H 1.4656 1.0586 -1.2982
H 1.1145 -0.8823 0.2555
H 0.4976 -1.0184 -1.3887
H -2.1076 -2.0845 0.5843

O=C(O)CNC(F)(F)F

conformer	shape	energy above the lowest (eV)
1	O1-C2-O3-H10 1°; O1-C2-C4-N5 13°; C2-C4-N5-C6 -155°; C4-N5-C6-F7 -61°	0.000
2	O1-C2-O3-H10 0°; O1-C2-C4-N5 -14°; C2-C4-N5-C6 -94°; C4-N5-C6-F7 171°	0.007
3	O1-C2-O3-H10 -2°; O1-C2-C4-N5 152°; C2-C4-N5-C6 -78°; C4-N5-C6-F7 53°	0.073
4	O1-C2-O3-H10 1°; O1-C2-C4-N5 -152°; C2-C4-N5-C6 -175°; C4-N5-C6-F7 -63°	0.092
5	O1-C2-O3-H10 -179°; O1-C2-C4-N5 172°; C2-C4-N5-C6 -102°; C4-N5-C6-F7 179°; hydrogen bond O3-H···N5 2.04 Å	0.141

13
O=C(O)CNC(F)(F)F conformer 1, 0.000 eV
O 0.8441 1.1998 -1.7270
C 0.2720 0.1470 -1.6345
O 0.0552 -0.6798 -2.6665
C -0.2625 -0.4270 -0.3507
N -0.2547 0.6123 0.6599
C -0.1816 0.1668 1.9770
F -1.2399 -0.5888 2.2783
F -0.1368 1.2028 2.8068
F 0.9025 -0.5965 2.2534
H 0.4511 -0.2668 -3.4442
H -1.2692 -0.8027 -0.5198
H 0.3723 -1.2811 -0.0956
H 0.4475 1.3141 0.4631

13
O=C(O)CNC(F)(F)F conformer 2, 0.007 eV
O -1.6304 1.0384 0.6709
C -1.4651 0.0886 -0.0457
O -2.3522 -0.3205 -0.9646
C -0.2652 -0.8285 0.0144
N 0.8145 -0.2663 0.8024
C 1.7654 0.4402 0.0583
F 2.6020 1.0667 0.8770
F 2.4633 -0.3853 -0.7245
F 1.2479 1.3749 -0.7699
H -3.1064 0.2805 -0.9135
H 0.0740 -1.0581 -0.9926
H -0.5981 -1.7672 0.4578
H 0.4500 0.3366 1.5300

13
O=C(O)CNC(F)(F)F conformer 3, 0.073 eV
O -1.1895 -0.4046 -2.2449
C -0.4812 -0.6350 -1.3049
O -0.5016 -1.7970 -0.6233
C 0.5901 0.3048 -0.7897
N 0.9068 0.2057 0.6231
C -0.0039 0.8317 1.4802
F -1.2904 0.4551 1.3034
F 0.0121 2.1531 1.3051
F 0.3091 0.5592 2.7424
H -1.1911 -2.3410 -1.0243
H 1.4936 0.0947 -1.3615
H 0.2864 1.3196 -1.0282
H 1.0596 -0.7464 0.9227

13
O=C(O)CNC(F)(F)F conformer 4, 0.092 eV
O -0.2098 1.6682 -2.3308
C 0.2016 1.2226 -1.2969
O 1.1826 1.8022 -0.5772
C -0.2594 -0.0742 -0.6856
N -0.1290 -0.0565 0.7641
C -0.4278 -1.2681 1.3910
F -1.7018 -1.6036 1.1913
F -0.2051 -1.1668 2.6971
F 0.3042 -2.3184 0.9536
H 1.4403 2.6014 -1.0534
H -1.2998 -0.2156 -0.9609
H 0.3285 -0.8688 -1.1573
H 0.7755 0.2776 1.0651

O=C(O)CNC1CC1

conformer	shape	energy above the lowest (eV)
1	O1-C2-O3-H9 -1°; O1-C2-C4-N5 -12°; C2-C4-N5-C6 -69°; C4-N5-C6-C7 -154°	0.000
2	O1-C2-O3-H9 178°; O1-C2-C4-N5 -164°; C2-C4-N5-C6 97°; C4-N5-C6-C7 -156°; hydrogen bond O3-H···N5 1.95 Å	0.035
3	O1-C2-O3-H9 -1°; O1-C2-C4-N5 -20°; C2-C4-N5-C6 165°; C4-N5-C6-C7 155°	0.043
4	O1-C2-O3-H9 178°; O1-C2-C4-N5 -164°; C2-C4-N5-C6 -153°; C4-N5-C6-C7 154°; hydrogen bond O3-H···N5 1.95 Å	0.051
5	O1-C2-O3-H9 0°; O1-C2-C4-N5 150°; C2-C4-N5-C6 -63°; C4-N5-C6-C7 -85°	0.060

17
O=C(O)CNC1CC1 conformer 1, 0.000 eV
O -0.5051 -1.7387 1.8083
C -1.3310 -0.9563 1.4189
O -2.3508 -0.5230 2.1861
C -1.3913 -0.3632 0.0258
N -0.2147 -0.5904 -0.7758
C 0.9354 0.1302 -0.3010
C 1.9869 0.4617 -1.3112
C 1.0795 1.5425 -0.7841
H -2.2625 -0.9700 3.0372
H -2.2698 -0.7915 -0.4605
H -1.5722 0.7076 0.1148
H -0.0065 -1.5804 -0.8002
H 1.2741 -0.0811 0.7082
H 1.8070 0.1205 -2.3185
H 3.0163 0.4568 -0.9892
H 1.4936 2.2734 -0.1073
H 0.3112 1.9019 -1.4515

17
O=C(O)CNC1CC1 conformer 2, 0.035 eV
O 2.5092 -2.1336 0.2114
C 1.9513 -1.0776 0.3128
O 2.3565 0.0275 -0.3238
C 0.7460 -0.8560 1.2197
N 0.0428 0.3789 0.8874
C -1.0957 0.1745 0.0285
C -1.5552 1.3281 -0.8044
C -0.8692 0.1548 -1.4539
H 1.6978 0.7073 -0.0827
H 0.1142 -1.7433 1.1597
H 1.1376 -0.7968 2.2352
H -0.2430 0.8630 1.7262
H -1.8605 -0.4973 0.4058
H -0.9880 2.2419 -0.7181
H -2.6157 1.4523 -0.9565
H -1.4681 -0.5233 -2.0410
H 0.1401 0.2998 -1.8065

17
O=C(O)CNC1CC1 conformer 3, 0.043 eV
O 2.0639 2.2251 -0.1049
C 1.0627 2.1141 -0.7611
O 0.7584 2.9359 -1.7827
C -0.0172 1.0958 -0.5260
N 0.4910 -0.0012 0.2640
C -0.5506 -0.8136 0.8150
C -0.2077 -2.2311 1.1440
C -1.0690 -1.9223 -0.0523
H 1.4719 3.5843 -1.8319
H -0.8489 1.6375 -0.0492
H -0.3887 0.7374 -1.4856
H 1.1081 0.3566 0.9817
H -1.2798 -0.3221 1.4559
H 0.8098 -2.5327 0.9521
H -0.6760 -2.6789 2.0064
H -2.1193 -2.1634 -0.0020
H -0.6087 -2.0215 -1.0233

17
O=C(O)CNC1CC1 conformer 4, 0.051 eV
O 0.0714 2.6765 -2.5546
C 0.1836 1.6102 -2.0186
O 0.3108 0.4632 -2.6968
C 0.1522 1.4309 -0.5067
N 0.6721 0.1250 -0.1155
C 0.1392 -0.3716 1.1258
C 0.1197 -1.8557 1.3096
C -1.1624 -1.1082 1.0510
H 0.4084 -0.2264 -2.0130
H 0.6631 2.2808 -0.0526
H -0.8965 1.4811 -0.2111
H 1.6827 0.1560 -0.0630
H 0.3079 0.2345 2.0101
H 0.5166 -2.4457 0.4982
H 0.2932 -2.2469 2.2995
H -1.8583 -0.9918 1.8666
H -1.6037 -1.2119 0.0713